## Isomers (computed, isolated molecules, 298.15 K)

### C12H19ClN4O2 (±1.2 kJ/mol)

isomer: ΔH relative to the lowest isomer listed (kJ/mol)
- O=C(CCC[C@H](Cl)[C@@H]1CC[C@H]1CCO)c1nnn[nH]1: 1
- O=C(CCC[C@H](Cl)[C@H]1CC[C@H]1CCO)c1nnn[nH]1: 20
- O=C(CCC[C@H](Cl)[C@H]1CC[C@@H]1CCO)c1nnn[nH]1: 0
- O=C(CCC[C@H](Cl)[C@@H]1CC[C@@H]1CCO)c1nnn[nH]1: 19

### C15H23N3O2 (±1.3 kJ/mol)

- NCc1occ(N)c1/C=C\[C@]12CCCC[C@@H]1COCN2: 15
- NCc1occ(N)c1/C=C\[C@]12CCCC[C@H]1COCN2: 10
- NCc1occ(N)c1/C=C/[C@]12CCCC[C@H]1COCN2: 10
- NCc1occ(N)c1/C=C/[C@]12CCCC[C@@H]1COCN2: 0

### C5H6ClN (±1.4 kJ/mol)

- C#C[C@H]1N[C@@H]1CCl: 102
- CC#CCC(=N)Cl: 0
- C#CCC(=N)CCl: 27

### C12H17ClF3NO3S (±1.3 kJ/mol)

- COC(=O)[C@H]1SCC[C@]2([C@@H](O)C(F)(F)F)NCCC[C@]12Cl: 0
- COC(=O)[C@H]1SCC[C@]2([C@@H](O)C(F)(F)F)NCCC[C@@]12Cl: 11
- COC(=O)[C@H]1SCC[C@@]2([C@H](O)C(F)(F)F)NCCC[C@]12Cl: 10
- COC(=O)[C@H]1SCC[C@]2([C@H](O)C(F)(F)F)NCCC[C@@]12Cl: 17

### C10H9N (±2 kJ/mol)

- C#CC/C=C/c1ccncc1: 253
- Cc1cccc2ccncc12: 0
- C#Cc1cccnc1C1CC1: 263
- C/C=C/c1cccc(C#N)c1: 75
- C=CCc1ccc(C#N)cc1: 94
- C=CCc1cccc(C#N)c1: 94

### C13H11N9O2 (±4 kJ/mol)

- OCCc1cc2c(nn1)nc(COc1nn[nH]n1)c1cnncc12: 242
- O=C(Nc1cn[nH]c1)c1cc(NO)ccc1/N=N/c1ncncn1: 183
- CNc1ncnc2cnnc(/N=C/c3ncnc(C(=O)OC)n3)c12: 0